Relaxed molecules: computed positions (Å); atoms in no particular order

atom x y z
H1 2.353 3.373 -0.941
H2 0.193 2.002 -1.089
C3 0.168 -0.055 -1.718
H4 0.794 -0.946 -1.608
H5 -2.073 1.038 0.967
C6 -1.243 -0.373 -1.216
H7 -0.454 -2.747 -0.182
C8 -1.690 -0.342 2.567
H9 0.880 0.891 0.081
H10 0.123 0.165 -2.787
H11 2.844 0.532 -1.416
H12 3.001 2.341 0.126
C13 0.820 1.110 -0.988
N14 2.906 2.528 -0.863
H15 -1.672 -1.164 -1.833
H16 2.163 1.640 -2.583
H17 -1.212 -1.914 3.949
H18 -1.876 0.508 -1.342
C19 -0.778 -2.468 1.919
C20 -1.225 -1.603 2.914
H21 -0.418 -3.454 2.180
C22 -1.265 -0.803 0.226
H23 -2.042 0.335 3.332
C24 2.216 1.419 -1.515
C25 -1.709 0.053 1.232
C26 -0.799 -2.068 0.588

Bonds of each atom but hydrogen, with their lengths:
C3: H4 1.094, C6 1.531, H10 1.092, C13 1.522
C6: C3 1.531, H15 1.091, H18 1.092, C22 1.505
C8: C20 1.388, H23 1.080, C25 1.392
C13: H2 1.095, C3 1.522, H9 1.093, C24 1.524
N14: H1 1.013, H12 1.011, C24 1.460
C19: C20 1.392, H21 1.082, C26 1.390
C20: C8 1.388, H17 1.081, C19 1.392
C22: C6 1.505, C25 1.394, C26 1.396
C24: H11 1.091, C13 1.524, N14 1.460, H16 1.092
C25: H5 1.083, C8 1.392, C22 1.394
C26: H7 1.083, C19 1.390, C22 1.396

Aromatic bonds: C8:C20, C8:C25, C19:C20, C19:C26, C22:C25, C22:C26

SMILES: NCCCCc1ccccc1

Atoms in the order of the SMILES: N14, C24, C13, C3, C6, C22, C25, C8, C20, C19, C26

---

atom x y z
C1 1.891 -1.860 0.657
H2 2.788 -2.406 0.427
H3 0.452 -3.361 1.471
C4 -0.462 0.977 0.940
C5 -1.113 1.144 -1.269
H6 2.316 0.279 0.071
O7 -0.128 -0.065 -3.050
H8 -0.539 1.429 1.925
C9 -0.460 1.953 -0.185
C10 -0.520 -0.079 -1.907
H11 -1.623 1.755 -2.008
O12 -0.188 -1.398 1.329
H13 -0.504 -1.006 -1.314
C14 1.649 -0.460 0.477
H15 -0.328 3.020 -0.159
C16 -1.696 1.162 0.105
H17 -2.656 1.527 0.425
C18 0.376 -0.236 0.895
C19 0.748 -2.374 1.172

Bonds of each atom but hydrogen, with their lengths:
C1: H2 1.075, C14 1.432, C19 1.355
C4: H8 1.086, C9 1.489, C16 1.501, C18 1.475
C5: C9 1.502, C10 1.501, H11 1.086, C16 1.493
O7: C10 1.208
C9: C4 1.489, C5 1.502, H15 1.075, C16 1.496
C10: C5 1.501, O7 1.208, H13 1.101
O12: C18 1.363, C19 1.361
C14: C1 1.432, H6 1.075, C18 1.358
C16: C4 1.501, C5 1.493, C9 1.496, H17 1.076
C18: C4 1.475, O12 1.363, C14 1.358
C19: C1 1.355, H3 1.073, O12 1.361

Double bond: O7=C10
Aromatic bonds: C1:C14, C1:C19, O12:C18, O12:C19, C14:C18

SMILES: O=C[C@@H]1[C@@H]2[C@H](c3ccco3)[C@H]12

Atoms in the order of the SMILES: O7, C10, C5, C9, C4, C18, C14, C1, C19, O12, C16

---

atom x y z
H1 1.133 -1.350 -1.306
H2 1.511 0.862 -0.505
C3 -1.091 1.669 -0.115
C4 1.847 -0.406 1.215
O5 -1.612 -1.166 0.908
C6 1.006 -2.063 -0.501
H7 2.445 -3.461 -1.466
C8 -0.200 0.834 0.825
H9 -2.948 0.785 0.586
C10 0.793 -1.457 0.869
H11 -1.627 0.056 -1.472
H12 2.840 -0.681 0.860
H13 1.901 -0.273 2.298
H14 -0.377 1.189 1.850
H15 -3.135 2.361 -0.202
C16 -2.504 1.769 0.462
H17 -0.166 0.934 -1.949
C18 0.307 -3.340 -0.852
C19 1.312 0.877 0.569
H20 1.778 1.773 0.972
H21 0.721 -2.265 1.598
H22 -1.748 1.670 -2.172
H23 -2.484 2.264 1.435
H24 -0.326 -3.773 -0.093
C25 -0.510 3.079 -0.228
H26 -0.043 -3.468 -1.864
H27 -0.397 3.533 0.758
H28 2.158 -3.775 0.305
C29 -0.512 -0.666 0.871
C30 1.795 -3.337 -0.614
C31 -1.158 1.039 -1.507
H32 0.464 3.077 -0.717
H33 -1.178 3.710 -0.814

Bonds of each atom but hydrogen, with their lengths:
C3: C8 1.541, C16 1.530, C25 1.529, C31 1.529
C4: C10 1.528, H12 1.090, H13 1.092, C19 1.533
O5: C29 1.209
C6: H1 1.083, C10 1.513, C18 1.498, C30 1.503
C8: C3 1.541, H14 1.099, C19 1.534, C29 1.533
C10: C4 1.528, C6 1.513, H21 1.091, C29 1.526
C16: C3 1.530, H9 1.087, H15 1.091, H23 1.092
C18: C6 1.498, H24 1.079, H26 1.078, C30 1.507
C19: H2 1.092, C4 1.533, C8 1.534, H20 1.087
C25: C3 1.529, H27 1.091, H32 1.090, H33 1.090
C29: O5 1.209, C8 1.533, C10 1.526
C30: C6 1.503, H7 1.079, C18 1.507, H28 1.081
C31: C3 1.529, H11 1.090, H17 1.091, H22 1.090

Double bond: O5=C29

SMILES: CC(C)(C)[C@@H]1CC[C@H](C2CC2)C1=O

Atoms in the order of the SMILES: C25, C3, C16, C31, C8, C19, C4, C10, C6, C30, C18, C29, O5

---

atom x y z
H1 -0.353 -1.268 3.786
H2 0.933 -2.371 -0.209
C3 -2.177 0.637 0.311
H4 2.039 -0.341 0.798
H5 0.917 1.657 1.183
C6 -0.077 -0.997 2.774
C7 -0.865 2.433 -0.512
H8 -2.324 -0.235 0.931
H9 1.165 -1.588 -3.336
C10 0.400 -1.642 0.401
C11 1.335 0.110 -1.172
H12 -1.918 3.737 -1.854
H13 1.674 1.149 -1.204
C14 -0.127 0.287 2.414
C15 -3.229 1.130 -0.453
H16 -0.324 -2.952 1.963
H17 -4.188 0.628 -0.441
H18 -0.613 -1.573 -0.005
C19 0.260 0.792 1.049
C20 0.352 -2.101 1.854
C21 -0.947 1.290 0.281
H22 0.055 3.001 -0.564
C23 2.142 -1.544 -2.872
C24 2.367 -0.761 -1.818
C25 -1.974 2.850 -1.236
H26 0.405 0.061 -1.742
H27 3.359 -0.743 -1.376
C28 1.072 -0.279 0.285
H29 1.339 -2.459 2.162
H30 2.925 -2.155 -3.299
N31 -3.149 2.216 -1.225
H32 -0.474 1.029 3.125

Bonds of each atom but hydrogen, with their lengths:
C3: H8 1.080, C15 1.390, C21 1.393
C6: H1 1.083, C14 1.334, C20 1.500
C7: C21 1.394, H22 1.082, C25 1.389
C10: H2 1.090, H18 1.094, C20 1.525, C28 1.524
C11: H13 1.093, C24 1.497, H26 1.092, C28 1.531
C14: C6 1.334, C19 1.506, H32 1.085
C15: C3 1.390, H17 1.083, N31 1.335
C19: H5 1.094, C14 1.506, C21 1.515, C28 1.546
C20: C6 1.500, C10 1.525, H16 1.092, H29 1.094
C21: C3 1.393, C7 1.394, C19 1.515
C23: H9 1.082, C24 1.332, H30 1.081
C24: C11 1.497, C23 1.332, H27 1.086
C25: C7 1.389, H12 1.083, N31 1.335
C28: H4 1.096, C10 1.524, C11 1.531, C19 1.546
N31: C15 1.335, C25 1.335

Double bonds: C6=C14, C23=C24
Aromatic bonds: C3:C15, C3:C21, C7:C21, C7:C25, C15:N31, C25:N31

SMILES: C=CC[C@@H]1CCC=C[C@@H]1c1ccncc1

Atoms in the order of the SMILES: C23, C24, C11, C28, C10, C20, C6, C14, C19, C21, C3, C15, N31, C25, C7

---

atom x y z
H1 3.310 -1.518 -0.070
C2 -0.049 -0.919 -0.023
H3 0.749 2.602 0.559
H4 -0.865 3.938 -0.714
H5 0.714 1.168 1.584
H6 0.114 -4.290 0.491
H7 -0.882 1.988 -2.134
C8 2.249 -1.697 0.011
O9 -1.453 2.742 -2.302
H10 -1.535 -2.445 0.240
H11 1.676 0.329 -0.333
C12 -2.141 2.344 0.004
C13 1.325 -0.671 -0.124
N14 2.758 -4.070 0.386
C15 -1.020 1.392 0.313
C16 0.433 -3.274 0.322
C17 0.099 1.949 1.146
H18 -2.431 2.885 0.908
H19 -0.314 2.558 1.951
C20 -0.475 -2.237 0.181
O21 2.322 -5.196 0.583
H22 -3.011 1.799 -0.363
O23 3.943 -3.786 0.305
H24 -2.543 4.056 -1.241
C25 1.786 -2.981 0.240
C26 -1.062 0.138 -0.169
H27 -1.965 -0.164 -0.691
C28 -1.728 3.360 -1.059

Bonds of each atom but hydrogen, with their lengths:
C2: C13 1.400, C20 1.400, C26 1.471
C8: H1 1.079, C13 1.387, C25 1.384
O9: H7 0.961, C28 1.415
C12: C15 1.503, H18 1.093, H22 1.090, C28 1.527
C13: C2 1.400, C8 1.387, H11 1.080
N14: O21 1.223, O23 1.221, C25 1.467
C15: C12 1.503, C17 1.502, C26 1.344
C16: H6 1.078, C20 1.386, C25 1.387
C17: H3 1.092, H5 1.086, C15 1.502, H19 1.091
C20: C2 1.400, H10 1.082, C16 1.386
O21: N14 1.223
O23: N14 1.221
C25: C8 1.384, N14 1.467, C16 1.387
C26: C2 1.471, C15 1.344, H27 1.086
C28: H4 1.094, O9 1.415, C12 1.527, H24 1.087

Double bonds: N14=O21, C15=C26
Aromatic bonds: C2:C13, C2:C20, C8:C13, C8:C25, C16:C20, C16:C25

SMILES: C/C(=C\c1ccc([N+](=O)[O-])cc1)CCO

Atoms in the order of the SMILES: C17, C15, C26, C2, C20, C16, C25, N14, O21, O23, C8, C13, C12, C28, O9

---

atom x y z
H1 2.816 -1.434 1.419
H2 -1.558 -2.202 0.101
H3 -1.277 -0.662 -1.648
Br4 3.205 0.321 -0.304
H5 2.756 0.216 2.139
H6 -0.280 2.337 -1.913
O7 0.927 -2.557 0.367
H8 -1.596 -0.849 1.257
N9 1.002 -0.475 1.291
N10 -1.248 -0.313 -0.708
C11 -1.255 1.892 -1.728
C12 2.409 -0.435 1.349
H13 -1.958 2.695 -1.524
H14 -1.573 1.344 -2.612
H15 0.478 0.391 1.351
C16 -1.150 1.023 -0.505
C17 -1.098 -1.260 0.381
O18 -0.973 1.493 0.613
C19 0.371 -1.523 0.675

Bonds of each atom but hydrogen, with their lengths:
Br4: C12 1.984
O7: C19 1.214
N9: C12 1.409, H15 1.014, C19 1.370
N10: H3 1.003, C16 1.355, C17 1.451
C11: H6 1.088, H13 1.087, H14 1.088, C16 1.504
C12: H1 1.081, Br4 1.984, H5 1.081, N9 1.409
C16: N10 1.355, C11 1.504, O18 1.226
C17: H2 1.085, H8 1.088, N10 1.451, C19 1.521
O18: C16 1.226
C19: O7 1.214, N9 1.370, C17 1.521

Double bonds: O7=C19, C16=O18

SMILES: CC(=O)NCC(=O)NCBr

Atoms in the order of the SMILES: C11, C16, O18, N10, C17, C19, O7, N9, C12, Br4

---

atom x y z
H1 0.183 -3.276 0.070
C2 0.499 3.236 0.473
H3 -0.672 0.436 -2.283
H4 -1.306 -3.961 -0.589
H5 -0.683 2.953 2.346
C6 0.938 -1.062 -0.501
H7 -1.301 -3.334 1.049
O8 1.652 -1.234 -1.464
N9 -1.395 -1.899 -0.450
C10 0.402 2.448 -0.721
C11 1.463 -0.875 0.893
C12 -0.540 1.502 -0.481
H13 0.942 -1.533 1.589
H14 1.139 4.081 0.652
C15 -1.048 0.345 -1.263
C16 -0.568 -0.969 -0.695
H17 -2.137 0.323 -1.286
H18 0.962 2.564 -1.632
C19 -0.904 -3.174 0.047
H20 2.532 -1.066 0.912
H21 1.263 0.152 1.205
C22 -0.390 2.703 1.344
O23 -1.033 1.641 0.784

Bonds of each atom but hydrogen, with their lengths:
C2: C10 1.434, H14 1.075, C22 1.354
C6: O8 1.211, C11 1.501, C16 1.521
O8: C6 1.211
N9: C16 1.268, C19 1.454
C10: C2 1.434, C12 1.356, H18 1.076
C11: C6 1.501, H13 1.090, H20 1.086, H21 1.092
C12: C10 1.356, C15 1.486, O23 1.365
C15: H3 1.091, C12 1.486, C16 1.510, H17 1.089
C16: C6 1.521, N9 1.268, C15 1.510
C19: H1 1.092, H4 1.089, H7 1.090, N9 1.454
C22: C2 1.354, H5 1.073, O23 1.362
O23: C12 1.365, C22 1.362

Double bonds: C6=O8, N9=C16
Aromatic bonds: C2:C10, C2:C22, C10:C12, C12:O23, C22:O23

SMILES: C/N=C(/Cc1ccco1)C(C)=O

Atoms in the order of the SMILES: C19, N9, C16, C15, C12, C10, C2, C22, O23, C6, C11, O8